**Electron affinities of radicals, calculated (gas phase, 298.15 K, machine-learned potential, ±2 kJ/mol)**

radical: anion | electron affinity (kJ/mol)
- C=CC1C[C](OC)C(=O)O1: C=CC1C[C-](OC)C(=O)O1 | 135.3
- C=C[C]1CC(OC)OC1=O: C=C[C-]1CC(OC)OC1=O | 189.6
- C=CC1C[C](S(C)(=O)=O)C(=O)O1: C=CC1C[C-](S(C)(=O)=O)C(=O)O1 | 295.6
- [CH2]S(=O)(=O)C1CC(C=C)OC1=O: C=CC1CC(S([CH2-])(=O)=O)C(=O)O1 | 257.6
- C=CC1C[C](S)C(=O)O1: C=CC1C[C-](S)C(=O)O1 | 179.5
- C=CC1CC([S])C(=O)O1: C=CC1CC([S-])C(=O)O1 | 267.2
- C=CC1C[C](SC)C(=O)O1: C=CC1C[C-](SC)C(=O)O1 | 180.0